Distorted molecules: calculated positions (Å) and forces (eV/Å, ±0.009); atoms in the order of the SMILES, hydrogens last

**C=C[C@H](N)O/C=C/CC(C)=O**

Energy above the relaxed shape: 8.93 eV

atom x y z Fx Fy Fz
C1 4.27 -0.03 0.59 13.85 -7.48 -4.93
C2 3.56 -0.95 0.20 -5.38 -8.29 -6.10
C3 2.03 -0.77 -0.14 2.14 -0.48 3.67
N4 1.72 -0.77 -1.45 -15.12 -12.76 11.79
O5 1.66 0.38 0.54 -1.79 3.39 1.29
C6 0.32 0.73 0.70 1.13 1.07 -0.19
C7 -0.74 -0.05 0.49 11.52 -3.93 -1.91
C8 -1.95 0.27 0.70 -12.57 6.58 0.04
C9 -2.92 0.25 -0.55 2.24 -0.36 -3.96
C10 -4.29 0.93 -0.63 6.99 -4.06 11.45
O11 -2.42 -0.15 -1.64 -1.07 0.33 2.34
H12 3.93 0.57 1.09 -6.34 12.70 8.66
H13 5.45 -0.21 0.72 -2.71 0.45 -0.33
H14 3.84 -2.05 -0.22 -0.06 2.90 0.98
H15 1.62 -1.53 0.50 -0.96 -1.28 -0.59
H16 2.14 -0.36 -1.97 11.42 11.64 -14.22
H17 0.64 -0.83 -1.62 3.20 0.30 0.16
H18 0.15 1.83 0.98 0.65 -1.68 -0.26
H19 -0.45 -1.07 0.17 -0.60 0.40 0.19
H20 -2.11 1.44 0.90 0.72 -2.03 0.15
H21 -2.48 -0.18 1.49 -0.68 -0.90 1.37
H22 -4.86 0.61 -1.23 -7.13 -3.37 -9.47
H23 -4.21 1.84 -0.29 -0.16 5.03 1.16
H24 -4.78 0.29 0.30 0.73 1.81 -1.28

**C=C[C@H]([SiH3])O/C=C\c1ccncc1**

Energy above the relaxed shape: 1.44 eV

atom x y z Fx Fy Fz
C1 1.37 0.89 2.61 0.00 0.01 -0.02
C2 2.04 1.64 1.74 0.00 -0.01 0.00
C3 1.75 1.71 0.27 -0.01 0.00 0.01
Si4 0.94 3.36 -0.20 -0.02 0.00 -0.02
O5 0.82 0.70 -0.15 0.09 -0.05 0.01
C6 1.34 -0.55 -0.25 -0.10 0.08 0.00
C7 0.61 -1.64 -0.53 -0.07 0.38 0.05
C8 -0.83 -1.74 -0.74 1.95 -4.59 -0.59
C9 -1.80 -0.87 -0.71 3.89 11.27 2.59
C10 -3.08 -0.91 -0.88 -4.14 -2.13 -0.93
N11 -3.60 -2.11 -1.17 -1.02 -0.61 -0.25
C12 -2.74 -3.12 -1.24 -0.14 -0.02 -0.02
C13 -1.37 -2.99 -1.04 0.47 -0.95 -0.12
H14 1.63 0.90 3.66 0.00 0.00 0.02
H15 0.57 0.24 2.29 -0.01 0.00 0.00
H16 2.84 2.29 2.08 -0.01 -0.01 0.00
H17 2.68 1.60 -0.29 0.02 0.00 -0.01
H18 -0.38 3.43 0.44 0.00 0.00 0.00
H19 1.81 4.45 0.29 0.01 0.00 0.00
H20 0.82 3.45 -1.67 0.00 0.00 0.01
H21 2.41 -0.62 -0.10 0.02 -0.01 0.00
H22 1.17 -2.56 -0.60 -0.08 0.00 -0.01
H23 -1.39 0.32 -0.43 -1.19 -3.34 -0.77
H24 -3.78 -0.09 -0.82 0.37 0.08 0.07
H25 -3.17 -4.09 -1.48 0.02 0.01 0.01
H26 -0.74 -3.86 -1.12 -0.05 -0.13 -0.03

**Clc1ccc(/C=C\C2CC2)cc1**

Energy above the relaxed shape: 3.97 eV

atom x y z Fx Fy Fz
Cl1 4.20 0.29 2.95 -1.04 -0.20 -1.31
C2 2.81 0.55 1.78 1.63 0.70 3.48
C3 2.14 1.72 2.00 0.76 2.57 0.23
C4 1.13 2.00 1.10 -0.49 -0.41 -1.12
C5 0.79 1.03 0.12 -4.07 4.69 0.30
C6 -0.56 1.46 -0.72 4.48 -6.91 3.60
C7 -1.43 0.45 -0.93 -3.11 4.36 -4.01
C8 -1.70 -0.92 -0.61 0.66 -0.24 -2.48
C9 -1.80 -2.10 -1.85 -2.66 7.30 -1.05
C10 -2.97 -1.56 -0.95 0.96 -1.59 -0.03
C11 1.42 -0.17 0.19 -9.43 -1.82 -9.15
C12 2.33 -0.42 0.95 9.12 -0.83 6.94
H13 2.49 2.59 2.64 -0.31 -1.73 -0.50
H14 0.65 2.97 1.17 -0.07 -0.42 -0.25
H15 -0.56 2.43 -0.97 -0.60 3.08 -1.23
H16 -2.21 1.02 -1.68 0.80 -2.00 1.63
H17 -1.03 -1.26 0.08 0.96 -1.32 2.27
H18 -1.26 -2.93 -1.67 1.22 -2.39 0.48
H19 -1.74 -1.47 -2.85 0.07 -1.96 1.95
H20 -3.72 -0.90 -1.33 -0.12 -0.08 -0.47
H21 -3.32 -2.29 -0.24 -0.32 -0.07 0.21
H22 1.03 -1.06 -0.46 0.65 1.85 0.72
H23 2.96 -1.22 0.92 0.89 -2.60 -0.20

**O=[N+]([O-])Oc1ncccc1C(F)(F)F**

Energy above the relaxed shape: 4.80 eV

atom x y z Fx Fy Fz
O1 2.48 -0.65 1.30 -2.94 0.49 0.41
N2 1.57 -1.04 2.06 2.88 1.61 -5.24
O3 1.73 -1.65 2.98 0.28 -3.44 6.19
O4 0.15 -0.98 1.69 1.20 1.65 0.82
C5 0.04 0.04 0.84 -1.55 0.59 -3.97
N6 0.14 1.38 1.00 2.42 -6.06 8.27
C7 -0.39 2.12 0.23 0.42 9.49 -6.19
C8 -0.63 1.88 -1.25 0.15 5.85 7.87
C9 -0.62 0.67 -1.47 0.15 -8.07 -0.94
C10 -0.34 -0.26 -0.42 -0.79 -2.25 -2.41
C11 -0.53 -1.69 -0.84 -1.82 -4.03 1.18
F12 -0.94 -2.02 -2.11 2.11 1.19 1.88
F13 0.67 -2.48 -0.46 -3.63 1.78 -1.40
F14 -1.75 -2.26 -0.13 3.53 1.25 -0.75
H15 -0.08 3.25 0.56 -1.65 -2.05 -1.18
H16 -0.65 2.75 -1.73 -0.67 2.88 -2.78
H17 -0.83 0.27 -2.40 -0.10 -0.87 -1.76